**Computed geometry (gas phase, Å, at the energy minimum)**

C=C[C@@H](OC/C=C\[S@](C)=O)P(C)C, C9H17O2PS:

30
C9H17O2PS
H -1.25 1.58 -1.92
O 2.79 -0.59 -3.87
H 3.85 -0.99 -1.30
C -1.96 -1.91 -0.46
C 0.82 1.46 -1.42
C -0.89 -1.64 0.28
H -0.28 -2.44 0.69
H 0.92 1.79 2.46
H 0.92 2.45 -0.99
C 2.92 -1.54 -1.42
H -0.66 2.38 1.87
H 2.37 -1.58 -0.48
H -3.04 -0.68 2.22
P -0.73 0.00 2.48
H 2.89 1.33 -1.88
H 3.13 -2.55 -1.78
H -2.83 1.02 1.75
O -1.08 0.76 -0.10
H -2.86 0.56 3.46
C -2.54 0.26 2.47
H -2.58 -1.12 -0.86
C 1.91 0.86 -1.88
H -0.39 2.11 3.61
S 1.93 -0.74 -2.68
C -0.44 -0.25 0.66
H 0.65 -0.18 0.53
H -0.60 -0.07 -1.94
C -0.16 1.75 2.61
H -2.24 -2.93 -0.68
C -0.57 0.89 -1.42

Rotational constants (GHz): 1.114, 0.314, 0.297

CN[C@@H]1C[C@@H]2O[C@@H](CC[C@H]3CNC[C@H](NO)C3)CC[C@@H]2N1, C15H30N4O2:

51
C15H30N4O2
C 2.35 2.10 0.18
H -3.12 -1.47 -1.15
H 3.56 4.35 -0.59
C -0.45 -4.17 1.26
H -3.15 -1.96 4.13
C 0.09 -0.77 -0.10
H 2.70 0.46 -2.05
O 0.01 -1.88 0.80
N 0.20 4.66 -1.13
C 1.67 2.96 -2.06
C -3.21 -2.73 3.36
H -0.06 0.10 0.55
C 1.44 1.86 -1.02
H 0.01 4.15 -0.27
C 2.51 4.47 -0.26
N -1.88 -3.04 2.88
H -1.31 0.21 -1.42
H 1.02 0.40 -2.53
H 2.14 1.38 0.97
H -3.64 -3.62 3.83
H 2.60 3.57 1.57
H -3.07 -4.55 0.26
C -2.24 -1.54 -0.52
C 1.68 0.49 -1.66
H 0.33 -4.04 2.01
C 1.59 4.36 -1.47
C -1.85 -3.01 -0.33
C -1.05 -0.81 -1.13
H 3.40 1.95 -0.14
H -0.34 -5.15 0.80
H -3.90 -2.41 2.58
H -1.41 -2.20 2.55
H -0.50 6.41 -1.28
H 2.67 2.83 -2.49
H 2.41 5.45 0.20
N -2.70 -3.70 0.65
N 2.12 3.44 0.70
H -1.92 -3.52 -1.30
H 0.95 2.86 -2.87
H -0.72 -1.33 -2.03
H -2.49 -1.12 0.45
H 1.89 5.09 -2.23
O 0.16 6.04 -0.69
C -1.86 -4.03 1.83
C -0.39 -3.10 0.19
H 0.41 1.92 -0.67
H 1.64 -1.63 -1.30
C 1.47 -0.71 -0.73
H -2.24 -4.97 2.25
H 0.31 -3.35 -0.62
H 2.21 -0.70 0.07

Rotational constants (GHz): 0.640, 0.118, 0.115